Calculated heats of reaction (gas phase, 298.15 K, from a machine-learned potential, ±4 kJ/mol):

reaction: type; ΔH (kJ/mol)
O=CCNS(=O)(=O)c1cccc(C(F)(F)F)c1 + methylamine (CN) = CN=CCNS(=O)(=O)c1cccc(C(F)(F)F)c1 + water (O): imine formation with methylamine; -29.9
NC(=O)c1ncnc2snnc12 + chlorine (ClCl) = NC(=O)c1nc(Cl)nc2snnc12 + hydrogen chloride (Cl): chlorination of the aromatic ring; -119.6